Computed reaction energies (isolated molecules, 298.15 K, ±0.8 kcal/mol):

reaction                                                                                   type                                                 reaction enthalpy (kcal/mol)  ΔG (kcal/mol)
CCc1cccc(Cc2ccccc2)c1SC + OO → CCc1cccc(Cc2ccccc2)c1S(C)=O + O                             oxidation of the sulfur atom with hydrogen peroxide  -47.2                         -45.3
CCc1cccc(N)c1O + ClCl → CC(Cl)c1cccc(N)c1O + Cl                                            chlorination of a saturated carbon                   -31.8                         -30.1
CCc1cccc(NC(C)=O)c1C + ClCl → CCc1cccc(NC(C)=O)c1CCl + Cl                                  chlorination of a saturated carbon                   -29.1                         -28.5
CCc1cccc(O)c1C(N)=O + C → CC + Cc1cccc(O)c1C(N)=O                                          exchange of groups with methane                      1.8                           0.8
CCc1cccc(OC)c1C=O + CO → CCc1cccc(OC)c1C(O)OC                                              addition of methanol to the carbonyl group           -9.1                          4.0
CCc1cccc(OC)c1OC(C)=O + O → CC(=O)O + CCc1cccc(OC)c1O                                      hydrolysis of the C(=O)-O bond                       -3.8                          -5.0
CN(C)c1c(CN)cccc1C1CC1 + ClCl → CN(C)c1c(CN)cccc1C1CC1Cl + Cl                              chlorination of a saturated carbon                   -28.2                         -27.7
CN(C)c1c(CO)cccc1-c1ccccc1 + O[N+](=O)[O-] → CN(C)c1c(-c2ccccc2)ccc([N+](=O)[O-])c1CO + O  nitration of the aromatic ring with nitric acid      -29.4                         -27.4